Computed bonds broken and formed (gas phase, 298.15 K, bond dissociation enthalpies in kJ/mol, ±2 kJ/mol)

O=CCC=CB(O)O + C (methane) → CC(=CB(O)O)CC=O + [H][H] (hydrogen): ΔH 36.3 kJ/mol
  broken: C-H in O=CCC=CB(O)O 444.6, C-H in C (methane) 438.0
  formed: C-C in CC(=CB(O)O)CC=O 410.9, H-H in [H][H] (hydrogen) 435.4

O=C(O)C1CNCN1 + N (ammonia) → NO (hydroxylamine) + O=CC1CNCN1: ΔH 264.7 kJ/mol
  broken: O-C in O=C(O)C1CNCN1 460.4, N-H in N (ammonia) 448.6
  formed: O-N in NO (hydroxylamine) 265.9, C-H in O=CC1CNCN1 378.4